**Tautomeric equilibria, calculated (isolated molecules, 298.15 K, ±0.4 kcal/mol)**

{"tautomer_a": "O=[N+]([O-])CC=NCBr", "tautomer_b": "[O-][N+](O)=C=CNCBr", "delta_h_a_to_b_kcal_per_mol": 36.0, "delta_g_a_to_b_kcal_per_mol": 35.5}
{"tautomer_a": "O=[N+]([O-])CC=NCBr", "tautomer_b": "O=[N+]([O-])C=CNCBr", "delta_h_a_to_b_kcal_per_mol": -8.0, "delta_g_a_to_b_kcal_per_mol": -7.2}
{"tautomer_a": "O=[N+]([O-])CC=NCBr", "tautomer_b": "[O-][N+](O)=CC=NCBr", "delta_h_a_to_b_kcal_per_mol": 5.9, "delta_g_a_to_b_kcal_per_mol": 6.2}